**Bonds broken and formed (calculated, gas phase, 298.15 K, bond dissociation enthalpies in kcal/mol, ±0.6 kcal/mol)**

COP(OC)OCc1ccncc1 + S → COP(OC)OCS + c1ccncc1; broken C-C in COP(OC)OCc1ccncc1 100.6, S-H in S 90.9; formed C-S in COP(OC)OCS 73.4, C-H in c1ccncc1 111.9; ΔH 191.5 - 185.3 = 6.2 kcal/mol